## Calculated effects of one substituent (gas phase, 298.15 K, machine-learned potential, ±0.02 eV)

### Bond dissociation enthalpy

substituent,molecule,product,bond dissociation enthalpy (eV)
methylsulfonyl,CC(=O)Oc1cccc(NC(=O)CS(C)(=O)=O)c1,CC(=O)Oc1cccc(N[C]=O)c1 + [CH2]S(C)(=O)=O,3.967
fluoro,CC(=O)Oc1cccc(NC(=O)CF)c1,CC(=O)Oc1cccc(N[C]=O)c1 + [CH2]F,3.861
methylthio,CSCC(=O)Nc1cccc(OC(C)=O)c1,[CH2]SC + CC(=O)Oc1cccc(N[C]=O)c1,3.551
trifluoromethyl,CC(=O)Oc1cccc(NC(=O)CC(F)(F)F)c1,CC(=O)Oc1cccc(N[C]=O)c1 + [CH2]C(F)(F)F,3.798
acetyl,CC(=O)CC(=O)Nc1cccc(OC(C)=O)c1,[CH2]C(C)=O + CC(=O)Oc1cccc(N[C]=O)c1,3.616
aminomethyl,CC(=O)Oc1cccc(NC(=O)CCN)c1,CC(=O)Oc1cccc(N[C]=O)c1 + [CH2]CN,3.959
amino,CC(=O)Oc1cccc(NC(=O)CN)c1,CC(=O)Oc1cccc(N[C]=O)c1 + [CH2]N,3.610
hydroxymethyl,CC(=O)Oc1cccc(NC(=O)CCO)c1,CC(=O)Oc1cccc(N[C]=O)c1 + [CH2]CO,3.917

### Deprotonation enthalpy

substituent,molecule,product,deprotonation enthalpy (eV)
methoxy,COc1nc([N+](=O)[O-])c[nH]1,COc1nc([N+](=O)[O-])c[n-]1,14.174
formyl,O=Cc1nc([N+](=O)[O-])c[nH]1,O=Cc1nc([N+](=O)[O-])c[n-]1,13.849
carbamoyl,NC(=O)c1nc([N+](=O)[O-])c[nH]1,NC(=O)c1nc([N+](=O)[O-])c[n-]1,14.042
methylsulfonyl,CS(=O)(=O)c1nc([N+](=O)[O-])c[nH]1,CS(=O)(=O)c1nc([N+](=O)[O-])c[n-]1,13.615
benzyl,O=[N+]([O-])c1c[nH]c(Cc2ccccc2)n1,O=[N+]([O-])c1c[n-]c(Cc2ccccc2)n1,14.169
fluoro,O=[N+]([O-])c1c[nH]c(F)n1,O=[N+]([O-])c1c[n-]c(F)n1,13.764
acetyl,CC(=O)c1nc([N+](=O)[O-])c[nH]1,CC(=O)c1nc([N+](=O)[O-])c[n-]1,14.005
bromo,O=[N+]([O-])c1c[nH]c(Br)n1,O=[N+]([O-])c1c[n-]c(Br)n1,13.778

### Proton affinity

substituent,molecule,product,proton affinity (eV)
H,CC(=S)OCC1CC1,CC(=[SH+])OCC1CC1,8.981
tert-butyl,CC(C)(C)CC(=S)OCC1CC1,CC(C)(C)CC(=[SH+])OCC1CC1,9.170
formyl,O=CCC(=S)OCC1CC1,O=CCC(=[SH+])OCC1CC1,8.992
carboxymethyl,O=C(O)CCC(=S)OCC1CC1,O=C(O)CCC(=[SH+])OCC1CC1,9.165
methylsulfonyl,CS(=O)(=O)CC(=S)OCC1CC1,CS(=O)(=O)CC(=[SH+])OCC1CC1,8.868
oxiranyl,S=C(CC1CO1)OCC1CC1,[SH+]=C(CC1CO1)OCC1CC1,9.177
methoxymethyl,COCCC(=S)OCC1CC1,COCCC(=[SH+])OCC1CC1,9.357